Conformers, computed (isolated molecules, atoms numbered as in the SMILES, hydrogens last, ±0.1 kcal/mol):

**COC(=O)c1ccc(Cl)nc1**

conformer: shape | relative energy (kcal/mol)
1: C1-O2-C3-O4 0°; O2-C3-C5-C6 -179° | 0.00
2: C1-O2-C3-O4 0°; O2-C3-C5-C6 0° | 0.31

**N=CN**

conformer: shape; relative energy (kcal/mol)
1: N1-C2-N3-H6 -157°; 0.00
2: N1-C2-N3-H6 -18°; 1.97